# Enthalpies of isomers (calculated, gas phase, 298.15 K)

## C8H13NO (±0.2 kcal/mol)

isomer	ΔH relative to the lowest isomer listed (kcal/mol)
CC(=O)/C(=C\CN)C1CC1	0.0
CC(=O)/C(=C/CN)C1CC1	0.1

## C10H9BrO (±0.2 kcal/mol)

isomer	ΔH relative to the lowest isomer listed (kcal/mol)
C=C(/C=C/Br)Oc1ccccc1	0.0
C=C(/C=C\Br)Oc1ccccc1	3.4

## C10H14N4O (±0.2 kcal/mol)

isomer	ΔH relative to the lowest isomer listed (kcal/mol)
C[C@H]1Cc2cnc(N)nc2C[C@@H]1C(N)=O	0.0
C[C@H]1Cc2cnc(N)nc2C[C@H]1C(N)=O	1.3

## C12H19BrN2O6 (±0.3 kcal/mol)

isomer	ΔH relative to the lowest isomer listed (kcal/mol)
COC(=O)N(O)[C@H](C(N)=O)C(=O)[C@H]1CC[C@@H](Br)[C@@H]1CCO	0.0
COC(=O)N(O)[C@H](C(N)=O)C(=O)[C@@H]1CC[C@H](Br)[C@H]1CCO	4.7
COC(=O)N(O)[C@H](C(N)=O)C(=O)[C@@H]1CC[C@H](Br)[C@@H]1CCO	5.2
COC(=O)N(O)[C@H](C(N)=O)C(=O)[C@H]1CC[C@@H](Br)[C@H]1CCO	6.1

## C8H10O6 (±0.6 kcal/mol)

isomer	ΔH relative to the lowest isomer listed (kcal/mol)
CC(=O)O[C@H]1COC(=O)[C@H]1CC(=O)O	0.0
CC(=O)O[C@H]1C(=O)OC[C@@H]1CC(=O)O	3.8
COC(=O)[C@H]1C(=O)OC[C@@H]1CC(=O)O	6.7

## C6H6N6O (±0.2 kcal/mol)

isomer	ΔH relative to the lowest isomer listed (kcal/mol)
CC(=O)N/C=C\n1nnc(C#N)n1	0.0
CC(=O)N/C=C/n1nnc(C#N)n1	4.2

## C16H19N3O2 (±0.3 kcal/mol)

isomer	ΔH relative to the lowest isomer listed (kcal/mol)
NC(=O)[C@H]1CCCC[C@@H]1OCc1ncnc2ccccc12	0.0
NC(=O)[C@H]1CCCC[C@H]1OCc1ncnc2ccccc12	0.2

## C8H11NO (±0.5 kcal/mol)

isomer	ΔH relative to the lowest isomer listed (kcal/mol)
CCc1cc(C(C)=O)c[nH]1	0.0
COCc1ccc(N)cc1	12.1
C=C(C)CC=C=CC(N)=O	35.6
C=C(C)/C=C/OCCC#N	37.6
C#C[C@H]1CC[C@H]1NC(C)=O	45.8
N[C@@H]1C=C[C@@H]([C@H]2CO2)C=C1	52.6
CC#CC[C@H](C#N)COC	56.3
C#C[C@H]1CC[C@@H](/C=N/O)C1	77.8